Conformers, computed (gas phase, atoms numbered as in the SMILES, hydrogens last, from a machine-learned potential, ±0.4 kJ/mol)

O=C(Oc1nnsn1)c1nnc[nH]1:

| conformer | shape | relative energy (kJ/mol) |
| --- | --- | --- |
| 1 | O1-C2-O3-C4 -4°; C2-O3-C4-N5 -78°; O1-C2-C9-N10 -180° | 0.00 |
| 2 | O1-C2-O3-C4 -153°; C2-O3-C4-N5 50°; O1-C2-C9-N10 -168° | 5.10 |
| 3 | O1-C2-O3-C4 159°; C2-O3-C4-N5 123°; O1-C2-C9-N10 171° | 7.27 |
| 4 | O1-C2-O3-C4 3°; C2-O3-C4-N5 90°; O1-C2-C9-N10 1° | 7.51 |

15
O=C(Oc1nnsn1)c1nnc[nH]1 conformer 1, 0.00 kJ/mol
O 0.4327 -1.4054 0.2668
C 0.1397 -0.2714 0.0096
O 0.9577 0.7958 0.1925
C 2.1418 0.5064 0.7934
N 2.1748 0.3114 2.1412
N 3.3891 0.1077 2.5340
S 4.4014 0.1746 1.2225
N 3.2596 0.4683 0.1166
C -1.1524 0.1213 -0.5581
N -1.5789 1.3167 -0.8822
N -2.8498 1.1664 -1.3765
C -3.1373 -0.1136 -1.3301
N -2.0995 -0.8172 -0.8223
H -4.0641 -0.5554 -1.6480
H -2.0148 -1.8057 -0.6594

15
O=C(Oc1nnsn1)c1nnc[nH]1 conformer 2, 5.10 kJ/mol
O -1.6004 -1.2926 -1.7185
C -0.6913 -0.9986 -1.0009
O 0.1409 -1.9633 -0.5123
C 0.7704 -1.7571 0.6682
N 0.0437 -1.3530 1.7493
N 0.8077 -1.2514 2.7867
S 2.3482 -1.6831 2.3650
N 2.0432 -2.0083 0.8116
C -0.3641 0.4037 -0.6926
N 0.7009 0.8931 -0.1070
N 0.5748 2.2586 -0.1126
C -0.5639 2.5375 -0.7031
N -1.1921 1.4032 -1.0895
H -0.9561 3.5251 -0.8640
H -2.0620 1.2861 -1.5804

15
O=C(Oc1nnsn1)c1nnc[nH]1 conformer 3, 7.27 kJ/mol
O 0.8265 1.5702 2.0269
C 0.2695 1.1284 1.0656
O -0.4702 1.9454 0.2684
C -0.7363 1.5854 -1.0115
N -2.0371 1.4981 -1.3986
N -2.1058 1.1780 -2.6487
S -0.5720 1.0105 -3.2540
N 0.2105 1.3851 -1.8912
C 0.2937 -0.3136 0.7593
N -0.3774 -0.9912 -0.1401
N -0.0523 -2.3133 0.0223
C 0.8038 -2.3803 1.0154
N 1.0537 -1.1484 1.5144
H 1.2546 -3.2821 1.3874
H 1.6389 -0.8720 2.2843

15
O=C(Oc1nnsn1)c1nnc[nH]1 conformer 4, 7.51 kJ/mol
O -1.7560 0.6445 0.6643
C -0.8033 0.1576 0.1507
O 0.4903 0.6336 0.3236
C 0.5930 1.6824 1.1801
N 0.7977 1.4339 2.5026
N 0.9114 2.5451 3.1547
S 0.7575 3.8114 2.0973
N 0.5436 2.9224 0.7653
C -0.7587 -1.0044 -0.7440
N -1.7945 -1.7033 -1.1376
N -1.3214 -2.6986 -1.9521
C -0.0179 -2.5624 -2.0193
N 0.3898 -1.5080 -1.2758
H 0.6474 -3.1932 -2.5803
H 1.3212 -1.1611 -1.1296

CO[C@@H]1[C@@H](N)CC[C@H]1N[C@@H](C)c1ccnnc1C(C)=O:

| conformer | shape | relative energy (kJ/mol) |
| --- | --- | --- |
| 1 | C1-O2-C3-C4 -76°; C3-C4-N5-H26 176°; C7-C8-N9-C10 -165°; C8-N9-C10-C11 165°; N9-C10-C12-C13 -51° | 0.00 |
| 2 | C1-O2-C3-C4 -94°; C3-C4-N5-H26 164°; C7-C8-N9-C10 -72°; C8-N9-C10-C11 179°; N9-C10-C12-C13 -31° | 3.77 |
| 3 | C1-O2-C3-C4 -145°; C3-C4-N5-H26 -58°; C7-C8-N9-C10 -69°; C8-N9-C10-C11 -177°; N9-C10-C12-C13 138°; hydrogen bond N9-H···O20 2.09 Å | 4.46 |
| 4 | C1-O2-C3-C4 -157°; C3-C4-N5-H26 -58°; C7-C8-N9-C10 -66°; C8-N9-C10-C11 176°; N9-C10-C12-C13 115°; hydrogen bond N9-H···O20 2.04 Å | 7.02 |
| 5 | C1-O2-C3-C4 -103°; C3-C4-N5-H26 -64°; C7-C8-N9-C10 173°; C8-N9-C10-C11 65°; N9-C10-C12-C13 -33° | 11.46 |

COC(=O)C[Si](C)(C)c1cc(Br)c2scnc2c1:

| conformer | shape | relative energy (kJ/mol) |
| --- | --- | --- |
| 1 | C1-O2-C3-O4 4°; O2-C3-C5-Si6 99°; C3-C5-Si6-C7 -165°; C5-Si6-C9-C10 -80° | 0.00 |
| 2 | C1-O2-C3-O4 5°; O2-C3-C5-Si6 101°; C3-C5-Si6-C7 78°; C5-Si6-C9-C10 -58° | 0.83 |
| 3 | C1-O2-C3-O4 0°; O2-C3-C5-Si6 98°; C3-C5-Si6-C7 -50°; C5-Si6-C9-C10 66° | 2.71 |
| 4 | C1-O2-C3-O4 1°; O2-C3-C5-Si6 81°; C3-C5-Si6-C7 -61°; C5-Si6-C9-C10 12° | 4.42 |
| 5 | C1-O2-C3-O4 0°; O2-C3-C5-Si6 -95°; C3-C5-Si6-C7 56°; C5-Si6-C9-C10 7° | 5.58 |